Bonds broken and formed (calculated, isolated molecules, 298.15 K, bond dissociation enthalpies in kJ/mol, ±3 kJ/mol)

O=C(O)C(O)C(=O)OCCc1ccccc1 + ClCl → O=C(O)C(O)C(=O)OCC(Cl)c1ccccc1 + Cl; broken C-H in O=C(O)C(O)C(=O)OCCc1ccccc1 376.0, Cl-Cl in ClCl 242.0; formed C-Cl in O=C(O)C(O)C(=O)OCC(Cl)c1ccccc1 306.6, H-Cl in Cl 431.1; ΔH 618.0 - 737.7 = -119.7 kJ/mol

O=C(O)C(O)C(=O)OC[N+](=O)[O-] + [H][H] → O=C(O)CC(=O)OC[N+](=O)[O-] + O; broken C-O in O=C(O)C(O)C(=O)OC[N+](=O)[O-] 364.7, H-H in [H][H] 435.4; formed C-H in O=C(O)CC(=O)OC[N+](=O)[O-] 396.8, O-H in O 496.4; ΔH 800.1 - 893.2 = -93.1 kJ/mol